Reaction energies, computed (gas phase, 298.15 K, ±0.017 to 0.04 eV)

reaction	type	heat of reaction (eV)	Gibbs energy of reaction (eV)
NS(=O)(=O)COc1ccc(F)cn1 + chlorine (ClCl) → NS(=O)(=O)COc1cc(Cl)c(F)cn1 + hydrogen chloride (Cl)	chlorination of the aromatic ring	-1.146	-1.113
NS(=O)(=O)COc1ccc(F)cn1 + nitric acid (O[N+](=O)[O-]) → NS(=O)(=O)COc1ncc(F)cc1[N+](=O)[O-] + water (O)	nitration of the aromatic ring with nitric acid	-1.026	-0.940
NS(=O)(=O)COc1ccc(F)cn1 + chlorine (ClCl) → NS(=O)(=O)C(Cl)Oc1ccc(F)cn1 + hydrogen chloride (Cl)	chlorination of a saturated carbon	-1.141	-1.074
NS(=O)(=O)COc1ccc(F)cn1 + chlorine (ClCl) → NS(=O)(=O)COc1ccc(F)c(Cl)n1 + hydrogen chloride (Cl)	chlorination of the aromatic ring	-1.234	-1.184
C#CCC(C)(CC(N)CCO)C1(SC)CSC1 → C#CCC(C)(CC(N)CC=O)C1(SC)CSC1 + hydrogen ([H][H])	loss of hydrogen from the alcohol	0.740	0.389
C#CCC(C)(CC(N)CCO)C1(SC)CSC1 + hydrogen peroxide (OO) → C#CCC(C)(CC(N)CCO)C1(SC)CS(=O)C1 + water (O)	oxidation of the sulfur atom with hydrogen peroxide	-2.288	-2.167
C#CCC(C)(CC(N)CCO)C1(SC)CSC1 + methane (C) → propyne (C#CC) + CSC1(C(C)(C)CC(N)CCO)CSC1	exchange of groups with methane	0.137	0.070
C#CCC(C)(CC(N)CCO)C1(SC)CSC1 → C#CCC(C)(CC(N)C=C)C1(SC)CSC1 + water (O)	loss of water	0.391	-0.064
N#CCBr + ammonia (N) → N#CCN + hydrogen bromide (Br)	exchange of bromine for amino	0.010	0.037
N#CCBr + water (O) → NC(=O)CBr	addition of water to the C≡N bond	-0.957	-0.480
N#CCBr + chlorine (ClCl) → N#CC(Cl)Br + hydrogen chloride (Cl)	chlorination of a saturated carbon	-0.882	-0.863
N#CCBr + methane (C) → hydrogen cyanide (C#N) + bromoethane (CCBr)	exchange of groups with methane	0.112	0.100
C=CC1CCCCCC1 + water (O) → OCCC1CCCCCC1	addition of water to the C=C bond	-0.348	0.143
C=CC1CCCCCC1 + 1,3-butadiene (C=CC=C) → C1=CCC(C2CCCCCC2)CC1	Diels-Alder reaction with 1,3-butadiene	-1.652	-0.985
C=CC1CCCCCC1 + hydrogen bromide (Br) → BrCCC1CCCCCC1	addition of hydrogen bromide to the C=C bond	-0.755	-0.266
C=CC1CCCCCC1 + hydrogen chloride (Cl) → ClCCC1CCCCCC1	addition of hydrogen chloride to the C=C bond	-0.655	-0.174